## Reaction enthalpies from bond strengths, computed (gas phase, 298.15 K, bond dissociation enthalpies in kcal/mol, from a machine-learned potential, ±0.5 kcal/mol)

CC(C=[N+]=[N-])CC1CC1 + OO → [N-]=[N+]=CC(O)CC1CC1 + CO: ΔH -48.9 kcal/mol
  broken: C-C in CC(C=[N+]=[N-])CC1CC1 63.6, O-O in OO 50.1
  formed: C-O in [N-]=[N+]=CC(O)CC1CC1 70.8, C-O in CO 91.8

CC(CBr)C(=O)O + N → CC(CBr)C(N)=O + O: ΔH -1.8 kcal/mol
  broken: C-O in CC(CBr)C(=O)O 109.1, N-H in N 107.2
  formed: C-N in CC(CBr)C(N)=O 99.5, O-H in O 118.6